Vibrations (calculated, gas phase, harmonic)

ClC/C=C\[C@@H]1C[C@H]1Cl, C6H8Cl2

Harmonic vibrations (cm^-1): 46, 52, 120, 174, 265, 295, 331, 383, 508, 612, 687, 716, 786, 815, 920, 945, 957, 988, 1000, 1049, 1066, 1112, 1115, 1146, 1195, 1234, 1267, 1289, 1293, 1392, 1441, 1488, 1501, 1699, 3103, 3146, 3150, 3154, 3167, 3183, 3201, 3245
Zero-point energy: 330 kJ/mol
Entropy at 298.15 K (vibrations below 60 cm^-1 counted as 60): 393.1 J/(mol K)
Rotational constants (GHz): 1.908, 0.873, 0.676

ClC/C=C/[C@@H]1C[C@H]1c1ccncc1, C11H12ClN

Harmonic vibrations (cm^-1): 23, 45, 60, 89, 113, 160, 207, 267, 303, 351, 385, 393, 411, 541, 569, 606, 677, 716, 754, 778, 815, 833, 859, 877, 904, 924, 938, 978, 989, 1003, 1004, 1011, 1072, 1078, 1093, 1106, 1110, 1123, 1145, 1193, 1216, 1243, 1248, 1273, 1279, 1329, 1344, 1348, 1375, 1437, 1452, 1491, 1504, 1537, 1606, 1650, 1717, 3090, 3136, 3149, 3150, 3152, 3169, 3170, 3171, 3175, 3189, 3191, 3241
Zero-point energy: 536 kJ/mol
Entropy at 298.15 K (vibrations below 60 cm^-1 counted as 60): 464.6 J/(mol K)
Rotational constants (GHz): 2.238, 0.225, 0.214

ClC/C=C\[C@@H]1C[C@H]1c1ccncc1, C11H12ClN

Harmonic vibrations (cm^-1): 19, 24, 52, 76, 128, 196, 205, 283, 314, 346, 385, 395, 501, 545, 574, 578, 676, 706, 753, 780, 799, 822, 858, 877, 888, 926, 952, 976, 980, 994, 1003, 1009, 1033, 1069, 1091, 1095, 1106, 1118, 1154, 1209, 1223, 1242, 1248, 1274, 1283, 1290, 1331, 1362, 1414, 1448, 1466, 1501, 1502, 1537, 1607, 1649, 1708, 3103, 3141, 3145, 3164, 3166, 3169, 3171, 3182, 3187, 3188, 3192, 3238
Zero-point energy: 536 kJ/mol
Entropy at 298.15 K (vibrations below 60 cm^-1 counted as 60): 462.3 J/(mol K)
Rotational constants (GHz): 1.436, 0.275, 0.257

Clc1ccc([C@@H]2C[C@@H]2/C=C\C2CC2)cc1, C14H15Cl

Harmonic vibrations (cm^-1): 16, 25, 48, 57, 107, 130, 170, 218, 266, 299, 320, 330, 341, 415, 439, 477, 516, 581, 614, 642, 649, 730, 770, 771, 776, 820, 828, 842, 844, 851, 890, 918, 921, 965, 968, 983, 985, 1004, 1035, 1051, 1062, 1074, 1075, 1118, 1119, 1124, 1127, 1130, 1191, 1194, 1204, 1216, 1227, 1252, 1294, 1303, 1324, 1335, 1374, 1403, 1429, 1474, 1478, 1496, 1513, 1534, 1616, 1647, 1711, 3134, 3140, 3144, 3148, 3149, 3160, 3180, 3183, 3186, 3194, 3211, 3212, 3231, 3233, 3245
Zero-point energy: 654 kJ/mol
Entropy at 298.15 K (vibrations below 60 cm^-1 counted as 60): 499.1 J/(mol K)
Rotational constants (GHz): 0.977, 0.228, 0.197

Clc1ccc([C@@H]2C[C@H]2/C=C\C2CC2)cc1, C14H15Cl

Harmonic vibrations (cm^-1): 13, 20, 48, 69, 77, 131, 172, 200, 271, 279, 311, 337, 345, 415, 425, 462, 519, 546, 609, 641, 651, 729, 754, 774, 788, 828, 835, 843, 845, 884, 913, 919, 940, 967, 970, 978, 983, 985, 1036, 1051, 1068, 1076, 1094, 1104, 1118, 1120, 1124, 1129, 1192, 1204, 1205, 1220, 1229, 1250, 1292, 1300, 1316, 1324, 1358, 1414, 1428, 1474, 1475, 1500, 1514, 1535, 1615, 1646, 1712, 3131, 3139, 3142, 3144, 3148, 3152, 3176, 3180, 3185, 3191, 3210, 3212, 3231, 3233, 3244
Zero-point energy: 654 kJ/mol
Entropy at 298.15 K (vibrations below 60 cm^-1 counted as 60): 502.7 J/(mol K)
Rotational constants (GHz): 1.054, 0.201, 0.176

Clc1ccc(/C=C\[C@@H]2C[C@@H]2C2CCC2)cc1, C15H17Cl

Harmonic vibrations (cm^-1): 14, 36, 47, 70, 87, 127, 156, 165, 244, 271, 287, 316, 353, 379, 390, 418, 448, 501, 584, 605, 627, 639, 698, 726, 756, 770, 792, 801, 839, 842, 861, 879, 902, 917, 935, 956, 968, 978, 985, 990, 998, 1026, 1034, 1061, 1066, 1117, 1119, 1122, 1138, 1149, 1198, 1201, 1205, 1218, 1231, 1255, 1257, 1258, 1268, 1275, 1285, 1310, 1326, 1334, 1353, 1426, 1445, 1463, 1482, 1490, 1498, 1518, 1531, 1609, 1642, 1686, 3046, 3052, 3059, 3068, 3112, 3115, 3130, 3133, 3134, 3143, 3164, 3170, 3182, 3194, 3211, 3212, 3229
Zero-point energy: 732 kJ/mol
Entropy at 298.15 K (vibrations below 60 cm^-1 counted as 60): 514.4 J/(mol K)
Rotational constants (GHz): 0.944, 0.195, 0.180